Calculated conformers of COC(=O)N1CC[C@@H](N)C[C@@H]1SC (isolated molecules, atoms numbered as in the SMILES, hydrogens last, ±0.4 kJ/mol)

conformer,shape,relative energy (kJ/mol)
1,C1-O2-C3-O4 1°; O2-C3-N5-C6 -5°; C7-C8-N9-H22 -62°; C10-C11-S12-C13 177°,0.00
2,C1-O2-C3-O4 2°; O2-C3-N5-C6 -5°; C7-C8-N9-H22 -177°; C10-C11-S12-C13 177°,0.64
3,C1-O2-C3-O4 1°; O2-C3-N5-C6 172°; C7-C8-N9-H22 57°; C10-C11-S12-C13 71°,11.20
4,C1-O2-C3-O4 1°; O2-C3-N5-C6 171°; C7-C8-N9-H22 -178°; C10-C11-S12-C13 79°,12.07
5,C1-O2-C3-O4 -2°; O2-C3-N5-C6 8°; C7-C8-N9-H22 58°; C10-C11-S12-C13 177°,22.10